**Conformers, computed (gas phase, atoms numbered as in the SMILES, hydrogens last, ±0.1 kcal/mol)**

O=C(CF)CC(=O)Cc1ccccc1:

{"conformer": "1", "shape": "O1-C2-C3-F4 -166°; O1-C2-C5-C6 -115°; C2-C5-C6-O7 6°; C5-C6-C8-C9 59°; C6-C8-C9-C10 -117°", "energy_above_the_lowest_kcal_per_mol": 0.00}
{"conformer": "2", "shape": "O1-C2-C3-F4 167°; O1-C2-C5-C6 119°; C2-C5-C6-O7 -20°; C5-C6-C8-C9 46°; C6-C8-C9-C10 71°", "energy_above_the_lowest_kcal_per_mol": 0.09}
{"conformer": "3", "shape": "O1-C2-C3-F4 168°; O1-C2-C5-C6 118°; C2-C5-C6-O7 -17°; C5-C6-C8-C9 57°; C6-C8-C9-C10 68°", "energy_above_the_lowest_kcal_per_mol": 0.12}
{"conformer": "4", "shape": "O1-C2-C3-F4 -166°; O1-C2-C5-C6 -112°; C2-C5-C6-O7 0°; C5-C6-C8-C9 52°; C6-C8-C9-C10 70°", "energy_above_the_lowest_kcal_per_mol": 0.15}
{"conformer": "5", "shape": "O1-C2-C3-F4 173°; O1-C2-C5-C6 8°; C2-C5-C6-O7 -120°; C5-C6-C8-C9 34°; C6-C8-C9-C10 74°", "energy_above_the_lowest_kcal_per_mol": 0.29}

O=C(CF)CC(=O)c1ccc(C(F)(F)F)cc1:

{"conformer": "1", "shape": "O1-C2-C3-F4 168°; O1-C2-C5-C6 114°; C2-C5-C6-O7 -8°; C5-C6-C8-C9 -176°; C10-C11-C12-F13 63°", "energy_above_the_lowest_kcal_per_mol": 0.00}
{"conformer": "2", "shape": "O1-C2-C3-F4 -167°; O1-C2-C5-C6 -112°; C2-C5-C6-O7 3°; C5-C6-C8-C9 -179°; C10-C11-C12-F13 -178°", "energy_above_the_lowest_kcal_per_mol": 0.00}
{"conformer": "3", "shape": "O1-C2-C3-F4 168°; O1-C2-C5-C6 114°; C2-C5-C6-O7 -8°; C5-C6-C8-C9 -177°; C10-C11-C12-F13 153°", "energy_above_the_lowest_kcal_per_mol": 0.01}
{"conformer": "4", "shape": "O1-C2-C3-F4 152°; O1-C2-C5-C6 92°; C2-C5-C6-O7 87°; C5-C6-C8-C9 15°; C10-C11-C12-F13 24°", "energy_above_the_lowest_kcal_per_mol": 1.66}
{"conformer": "5", "shape": "O1-C2-C3-F4 152°; O1-C2-C5-C6 92°; C2-C5-C6-O7 87°; C5-C6-C8-C9 -166°; C10-C11-C12-F13 154°", "energy_above_the_lowest_kcal_per_mol": 1.69}

O=C(CF)CC(=O)c1ccc(F)cc1:

{"conformer": "1", "shape": "O1-C2-C3-F4 -165°; O1-C2-C5-C6 -113°; C2-C5-C6-O7 4°; C5-C6-C8-C9 1°", "energy_above_the_lowest_kcal_per_mol": 0.00}
{"conformer": "2", "shape": "O1-C2-C3-F4 149°; O1-C2-C5-C6 94°; C2-C5-C6-O7 88°; C5-C6-C8-C9 13°", "energy_above_the_lowest_kcal_per_mol": 1.68}
{"conformer": "3", "shape": "O1-C2-C3-F4 148°; O1-C2-C5-C6 97°; C2-C5-C6-O7 91°; C5-C6-C8-C9 11°", "energy_above_the_lowest_kcal_per_mol": 1.69}
{"conformer": "4", "shape": "O1-C2-C3-F4 -172°; O1-C2-C5-C6 0°; C2-C5-C6-O7 -104°; C5-C6-C8-C9 1°", "energy_above_the_lowest_kcal_per_mol": 1.70}

O=C(CF)CC(=O)c1ccccc1:

{"conformer": "1", "shape": "O1-C2-C3-F4 -168°; O1-C2-C5-C6 -113°; C2-C5-C6-O7 4°; C5-C6-C8-C9 -180°", "energy_above_the_lowest_kcal_per_mol": 0.00}
{"conformer": "2", "shape": "O1-C2-C3-F4 -6°; O1-C2-C5-C6 98°; C2-C5-C6-O7 90°; C5-C6-C8-C9 -170°", "energy_above_the_lowest_kcal_per_mol": 1.62}
{"conformer": "3", "shape": "O1-C2-C3-F4 176°; O1-C2-C5-C6 129°; C2-C5-C6-O7 134°; C5-C6-C8-C9 163°", "energy_above_the_lowest_kcal_per_mol": 1.93}
{"conformer": "4", "shape": "O1-C2-C3-F4 163°; O1-C2-C5-C6 110°; C2-C5-C6-O7 111°; C5-C6-C8-C9 177°", "energy_above_the_lowest_kcal_per_mol": 2.10}